Calculated heats of reaction (gas phase, 298.15 K, from a machine-learned potential, ±0.6 kcal/mol):

| reaction | heat of reaction (kcal/mol) | Gibbs energy of reaction (kcal/mol) |
| --- | --- | --- |
| FC(F)N1C=CCC1 + Br → FC(F)N1CCC(Br)C1 | -12.6 | -1.6 |
| FC(F)N1C=CCC1 + Cl → FC(F)N1CCCC1Cl | -15.2 | -4.5 |
| FC(F)N1C=CCC1 + Cl → FC(F)N1CCC(Cl)C1 | -10.8 | -0.2 |
| FC(F)N1C=CCC1 + O → OC1CCN(C(F)F)C1 | -7.9 | 3.4 |